**Heats of reaction (calculated, isolated molecules, 298.15 K, ±3 kJ/mol)**

{"reaction": "C[Si](C)(C)CCCBr + ammonia (N) ⇌ C[Si](C)(C)CCCN + hydrogen bromide (Br)", "type": "exchange of bromine for amino", "heat_of_reaction_kj_per_mol": 26}
{"reaction": "CCC(=O)N(C)CS(C)(=O)=O + chlorine (ClCl) ⇌ CCC(=O)N(C)CS(=O)(=O)CCl + hydrogen chloride (Cl)", "type": "chlorination of a saturated carbon", "heat_of_reaction_kj_per_mol": -97}
{"reaction": "Fc1ccc(C2=CC2)cc1 + nitric acid (O[N+](=O)[O-]) ⇌ O=[N+]([O-])c1cc(C2=CC2)ccc1F + water (O)", "type": "nitration of the aromatic ring with nitric acid", "heat_of_reaction_kj_per_mol": -95}
{"reaction": "C=Cc1ccn[nH]1 + methane (C) ⇌ ethylene (C=C) + Cc1ccn[nH]1", "type": "exchange of groups with methane", "heat_of_reaction_kj_per_mol": 28}
{"reaction": "Clc1ccc2ccc(Cl)nc2c1 + chlorine (ClCl) ⇌ Clc1ccc2cc(Cl)c(Cl)nc2c1 + hydrogen chloride (Cl)", "type": "chlorination of the aromatic ring", "heat_of_reaction_kj_per_mol": -109}
{"reaction": "C=CC1CC1CC(=O)O + hydrogen ([H][H]) ⇌ C=CCC(C)CC(=O)O", "type": "opening of the three-membered ring with hydrogen", "heat_of_reaction_kj_per_mol": -152}